**Computed enthalpies of isomers (gas phase, 298.15 K)**

C6H10O2S (±0.4 kcal/mol):

| isomer | enthalpy above the lowest of these (kcal/mol) |
| --- | --- |
| C=C(CO/C=C\O)SC | 59.1 |
| C[C@]1(C(=O)O)CCSC1 | 0.0 |
| COCCC(=S)[C@H]1CO1 | 71.7 |
| C[S@](=O)[C@H]1C=C1CCO | 87.5 |
| CC#CCC(O)(O)SC | 52.3 |
| COCC(=S)CC(C)=O | 44.1 |
| CC#CC[C@H](O)[S@](C)=O | 70.4 |
| CS[C@H](C=O)C[C@@H]1CO1 | 54.5 |
| CCC(=O)CCC(=O)S | 12.3 |
| CS[C@H](O)/C=C/C(C)=O | 33.9 |
| C=C(C)[C@H]1O[C@@H]1[S@](C)=O | 75.2 |
| O=CC[C@H](S)C[C@@H]1CO1 | 52.9 |

C16H24N4O (±0.9 kcal/mol):

| isomer | enthalpy above the lowest of these (kcal/mol) |
| --- | --- |
| COc1cncc(/N=C/[C@H]2CC[C@H]3CCCCNC[C@@H]32)n1 | 0.0 |
| CNc1cccc(N(C/C=N/O)[C@H]2CC[C@@H]3CCC[C@@H]32)n1 | 9.8 |

C11H16O (±0.5 kcal/mol):

| isomer | enthalpy above the lowest of these (kcal/mol) |
| --- | --- |
| C=C/C=C(/C(=O)CC=C)C(C)C | 43.1 |
| CCCCc1cccc(CO)c1 | 6.1 |
| CCCCc1cccc(OC)c1 | 12.1 |
| CC(C)(C)COc1ccccc1 | 7.2 |
| CCc1cccc(CCOC)c1 | 14.4 |
| CC[C@H](COC)c1ccccc1 | 15.5 |
| COc1cccc(CC(C)C)c1 | 10.1 |
| CC[C@H](CCO)c1ccccc1 | 5.6 |
| CCc1cccc(CCCO)c1 | 4.6 |
| CC(C)CCc1cccc(O)c1 | 0.0 |
| CC(C)(C)c1cccc(CO)c1 | 4.1 |
| CCCc1cccc(CCO)c1 | 3.9 |

C13H17NOS (±0.7 kcal/mol):

| isomer | enthalpy above the lowest of these (kcal/mol) |
| --- | --- |
| NC(=O)[C@H]1CC[C@H](c2ccccc2)C[C@@H]1S | 0.0 |
| O=C(NCc1ccccc1)[C@H](S)CC1CC1 | 32.2 |
| C[S@](=O)[C@@H]1C=CCC[C@H]1c1ccc(N)cc1 | 43.2 |
| CS[C@H]1CCN(Cc2ccccc2)C(=O)C1 | 14.4 |
| C=C[C@H](CN)S/C=C/c1ccc(OC)cc1 | 62.5 |
| C=C[C@H](C[C@@H](C=C)c1cccs1)NC(C)=O | 44.5 |
| C=C[C@H](S/C=C/CCO)c1ccc(N)cc1 | 51.2 |
| Nc1ccc(CC(=S)OCC2CCC2)cc1 | 45.9 |
| C=C[C@H](S/C=C\COC)c1ccc(N)cc1 | 64.0 |
| Nc1ccc(CSC(=O)CC2CCC2)cc1 | 33.2 |
| Nc1ccc(COC(=S)CC2CCC2)cc1 | 47.0 |
| C=C[C@H](S/C=C\CN)c1ccc(OC)cc1 | 66.2 |

C9H10O2 (±0.2 kcal/mol):

| isomer | enthalpy above the lowest of these (kcal/mol) |
| --- | --- |
| C#C/C=C\C(=O)OCCC=C | 2.6 |
| C#C/C=C/C(=O)OCCC=C | 0.0 |

C16H16S (±0.3 kcal/mol):

| isomer | enthalpy above the lowest of these (kcal/mol) |
| --- | --- |
| Cc1ccc(/C(=C/c2cccs2)C2CC2)cc1 | 0.3 |
| Cc1ccc(/C(=C\c2cccs2)C2CC2)cc1 | 0.0 |

C6H10O3 (±0.19 kcal/mol):

| isomer | enthalpy above the lowest of these (kcal/mol) |
| --- | --- |
| CO[C@H]1C[C@@H](C)C(=O)O1 | 0.8 |
| CO[C@H]1C[C@H](C)C(=O)O1 | 0.0 |

C9H15OPS (±0.5 kcal/mol):

| isomer | enthalpy above the lowest of these (kcal/mol) |
| --- | --- |
| CP(C)[C@@H]1C=C[C@@H]([S@](C)=O)C=C1 | 0.0 |
| CS[C@H](OC#CP(C)C)C1CC1 | 40.7 |
| C#C[C@]1([P@@](C)[C@@H](C)S)CCOC1 | 17.1 |